Calculated bond dissociation enthalpies of O=C(O)c1cc(C(F)(F)F)cc(C2CC2)n1 (gas phase, 298.15 K, from a machine-learned potential, ±0.03 eV)

| bond | radicals formed | bond dissociation enthalpy (eV) |
| --- | --- | --- |
| C-H | O=C(O)c1cc(C(F)(F)F)cc([C]2CC2)n1 + [H] | 4.363 |
| C-C | O=[C]O + FC(F)(F)c1c[c]nc(C2CC2)c1 | 4.401 |
| C-C | O=C(O)c1c[c]cc(C2CC2)n1 + F[C](F)F | 4.676 |
| C-H | O=C(O)c1cc(C(F)(F)F)cc(C2[CH]C2)n1 + [H] | 4.738 |
| O-H | [O]C(=O)c1cc(C(F)(F)F)cc(C2CC2)n1 + [H] | 4.864 |
| C-O | O=[C]c1cc(C(F)(F)F)cc(C2CC2)n1 + [OH] | 4.869 |
| C-C | O=C(O)c1cc(C(F)(F)F)c[c]n1 + [CH]1CC1 | 4.945 |
| C-H | O=C(O)c1cc(C(F)(F)F)[c]c(C2CC2)n1 + [H] | 5.003 |
| C-F | O=C(O)c1cc([C](F)F)cc(C2CC2)n1 + [F] | 5.089 |
| C-H | O=C(O)c1[c]c(C(F)(F)F)cc(C2CC2)n1 + [H] | 5.114 |